Conformers (calculated, gas phase, atoms numbered as in the SMILES, hydrogens last, ±0.1 kcal/mol):

CSN1CCN(C(C)C)CC1:

| conformer | shape | energy above the lowest (kcal/mol) |
| --- | --- | --- |
| 1 | C1-S2-N3-C4 66°; C5-N6-C7-C8 55°; S2 on N3 equatorial; C7 on N6 equatorial | 0.00 |
| 2 | C1-S2-N3-C4 -110°; C5-N6-C7-C8 55°; S2 on N3 equatorial; C7 on N6 equatorial | 1.24 |
| 3 | C1-S2-N3-C4 123°; C5-N6-C7-C8 60°; S2 on N3 equatorial; C7 on N6 equatorial | 1.48 |
| 4 | C1-S2-N3-C4 118°; C5-N6-C7-C8 71°; S2 on N3 axial; C7 on N6 equatorial | 2.01 |
| 5 | C1-S2-N3-C4 -116°; C5-N6-C7-C8 59°; S2 on N3 axial; C7 on N6 equatorial | 2.35 |

CC(C)(C)[C@@H]1COC(=O)[C@H]1c1ccncc1:

| conformer | shape | energy above the lowest (kcal/mol) |
| --- | --- | --- |
| 1 | C1-C2-C5-C6 71°; C8-C10-C11-C12 -120° | 0.00 |
| 2 | C1-C2-C5-C6 179°; C8-C10-C11-C12 -160° | 0.39 |

CN(C)[C@@H]1NC(=O)[C@@H]1[Si](C)(C)C:

| conformer | shape | energy above the lowest (kcal/mol) |
| --- | --- | --- |
| 1 | C1-N2-C4-N5 -174°; C6-C8-Si9-C10 -42° | 0.00 |
| 2 | C1-N2-C4-N5 -173°; C6-C8-Si9-C10 -36° | 2.40 |

CN(C)[C@@H]1NC(=O)[C@H]1[Si](C)(C)C:

| conformer | shape | energy above the lowest (kcal/mol) |
| --- | --- | --- |
| 1 | C1-N2-C4-N5 58°; C6-C8-Si9-C10 45° | 0.00 |
| 2 | C1-N2-C4-N5 46°; C6-C8-Si9-C10 163° | 0.15 |
| 3 | C1-N2-C4-N5 -65°; C6-C8-Si9-C10 -72° | 0.78 |